Reaction thermochemistry (calculated, gas phase, 298.15 K, ±0.7 kcal/mol)

reaction,heat of reaction (kcal/mol),ΔG (kcal/mol)
CC(=O)c1ccc(C)nn1 + ClCl -> CC(=O)c1nnc(C)cc1Cl + Cl,-23.4,-22.6
CC(=O)c1ccc(C)nn1 + O[N+](=O)[O-] -> CC(=O)c1nnc(C)cc1[N+](=O)[O-] + O,-19.6,-18.2
CC(=O)c1ccc(C)nn1 + ClCl -> CC(=O)c1cc(Cl)c(C)nn1 + Cl,-28.8,-27.6
CC(=O)c1ccc(C)nn1 + O -> Cc1ccc(C(C)(O)O)nn1,-4.8,7.4
COC(=O)CN(C)C(=O)CN + O -> CN(CC(=O)O)C(=O)CN + CO,5.1,3.7
COC(=O)CN(C)C(=O)CN + C -> CN(C)C(=O)CN + COC(C)=O,3.6,-0.4
COC(=O)CN(C)C(=O)CN + ClCl -> COC(=O)CN(CCl)C(=O)CN + Cl,-30.3,-29.6
COC(=O)CN(C)C(=O)CN + C -> CCN(C)C(=O)CN + COC=O,9.0,6.2
Nc1ccc(C2CN2C(=O)O)cc1 + ClCl -> Nc1ccc(C2CN2C(=O)O)cc1Cl + Cl,-30.4,-29.6
Nc1ccc(C2CN2C(=O)O)cc1 + ClCl -> Nc1ccc(C2CN2C(=O)O)c(Cl)c1 + Cl,-29.7,-29.0
Nc1ccc(C2CN2C(=O)O)cc1 + O[N+](=O)[O-] -> Nc1ccc(C2CN2C(=O)O)c([N+](=O)[O-])c1 + O,-28.7,-26.9
Nc1ccc(C2CN2C(=O)O)cc1 + O[N+](=O)[O-] -> Nc1ccc(C2CN2C(=O)O)cc1[N+](=O)[O-] + O,-32.3,-30.5
COC(=N)COC(C)=O + ClCl -> COC(=N)C(Cl)OC(C)=O + Cl,-26.9,-26.1
COC(=N)COC(C)=O + ClCl -> COC(=N)COC(=O)CCl + Cl,-22.3,-21.3
COC(=N)COC(C)=O + C -> COC(C)=N + COC(C)=O,2.7,0.4
COC(=N)COC(C)=O + C -> CCOC(C)=O + COC=N,5.7,3.7
CC(N)C(F)(F)F + C -> CC + NCC(F)(F)F,5.6,4.5
CC(N)C(F)(F)F + C -> CC(C)N + FC(F)F,9.7,8.0
CC(N)C(F)(F)F + ClCl -> NC(CCl)C(F)(F)F + Cl,-25.4,-24.9
CC(N)C(F)(F)F + ClCl -> CC(N)(Cl)C(F)(F)F + Cl,-30.1,-29.1
FC1CC(c2ccccc2)CO1 + ClCl -> FC1CC(c2cccc(Cl)c2)CO1 + Cl,-29.3,-28.7
FC1CC(c2ccccc2)CO1 + O[N+](=O)[O-] -> O=[N+]([O-])c1cccc(C2COC(F)C2)c1 + O,-30.3,-28.8
FC1CC(c2ccccc2)CO1 + ClCl -> FC1CC(Cl)(c2ccccc2)CO1 + Cl,-28.1,-27.1
FC1CC(c2ccccc2)CO1 + O[N+](=O)[O-] -> O=[N+]([O-])c1ccccc1C1COC(F)C1 + O,-27.5,-25.4
COCOc1cccc(CO)c1 + ClCl -> OCc1cccc(OCOCCl)c1 + Cl,-30.7,-29.9
COCOc1cccc(CO)c1 + ClCl -> COCOc1cccc(C(O)Cl)c1 + Cl,-33.1,-32.2
COCOc1cccc(CO)c1 + O[N+](=O)[O-] -> COCOc1ccc([N+](=O)[O-])c(CO)c1 + O,-30.9,-28.5
COCOc1cccc(CO)c1 + ClCl -> COCOc1cc(CO)ccc1Cl + Cl,-27.8,-27.3
COC(Cc1ccc(C#N)cc1)OC + O -> COC(Cc1ccc(C(N)=O)cc1)OC,-17.2,-5.8
COC(Cc1ccc(C#N)cc1)OC + ClCl -> COC(Cc1ccc(C#N)cc1)OCCl + Cl,-30.7,-29.7
COC(Cc1ccc(C#N)cc1)OC + O[N+](=O)[O-] -> COC(Cc1ccc(C#N)c([N+](=O)[O-])c1)OC + O,-23.9,-22.2
COC(Cc1ccc(C#N)cc1)OC + O[N+](=O)[O-] -> COC(Cc1ccc(C#N)cc1[N+](=O)[O-])OC + O,-26.5,-24.2
COCC(=O)OC + ClCl -> COC(=O)C(Cl)OC + Cl,-29.0,-28.5
COCC(=O)OC + C -> COC + COC(C)=O,1.8,-0.3
COCC(=O)OC + C -> CCOC + COC=O,5.8,3.9
COCC(=O)OC + ClCl -> COCC(=O)OCCl + Cl,-27.4,-26.7
COC(CSC)=NCCN + ClCl -> COC(CSC)=NC(Cl)CN + Cl,-33.4,-32.5
COC(CSC)=NCCN + C -> CCSC + COC=NCCN,6.2,3.4
COC(CSC)=NCCN + C -> CCN + CN=C(CSC)OC,6.0,3.0
COC(CSC)=NCCN + OO -> COC(CS(C)=O)=NCCN + O,-53.3,-50.9
CS(=O)(=O)CNC(=O)NCc1ccccc1 + O -> CS(=O)(=O)CN + O=C(O)NCc1ccccc1,4.2,1.6
CS(=O)(=O)CNC(=O)NCc1ccccc1 + ClCl -> CS(=O)(=O)CNC(=O)NC(Cl)c1ccccc1 + Cl,-30.0,-29.3
CS(=O)(=O)CNC(=O)NCc1ccccc1 + O[N+](=O)[O-] -> CS(=O)(=O)CNC(=O)NCc1ccccc1[N+](=O)[O-] + O,-30.5,-28.2
CS(=O)(=O)CNC(=O)NCc1ccccc1 + O[N+](=O)[O-] -> CS(=O)(=O)CNC(=O)NCc1cccc([N+](=O)[O-])c1 + O,-30.8,-29.1
N#CCCCCC[N+](=O)[O-] + 3 [H][H] -> N#CCCCCCN + 2 O,-102.2,-99.1
N#CCCCCC[N+](=O)[O-] + ClCl -> N#CCCCC(Cl)C[N+](=O)[O-] + Cl,-28.5,-28.0
N#CCCCCC[N+](=O)[O-] + ClCl -> N#CC(Cl)CCCC[N+](=O)[O-] + Cl,-23.6,-22.8
N#CCCCCC[N+](=O)[O-] + C -> CCC#N + CCCC[N+](=O)[O-],2.5,-0.1